**Deprotonation enthalpies (calculated, isolated molecules, 298.15 K, machine-learned potential, ±2 kJ/mol)**

**C#CC(C)=C=O**

| ion formed | atom | deprotonation enthalpy (kJ/mol) |
| --- | --- | --- |
| [C-]#CC(C)=C=O | C | 1559.1 |

**COCC=CC(=O)CN**

| ion formed | atom | deprotonation enthalpy (kJ/mol) |
| --- | --- | --- |
| COCC=CC(=O)[CH-]N | C | 1499.3 |
| COCC=CC(=O)C[NH-] | N | 1580.9 |

**NC(=O)c1nc(N)cs1**

| ion formed | atom | deprotonation enthalpy (kJ/mol) |
| --- | --- | --- |
| [NH-]C(=O)c1nc(N)cs1 | N | 1487.2 |
| [NH-]c1csc(C(N)=O)n1 | N | 1502.8 |